Relaxed molecules, calculated positions (Å). Atoms in the order of the SMILES, hydrogens last

# C=CCC1=C[C@@H]1C(C)(C)C

atom x y z
C1 -1.05 -1.30 -3.81
C2 -1.47 -1.56 -2.57
C3 -0.58 -1.64 -1.38
C4 -0.94 -0.66 -0.33
C5 -1.69 0.31 0.09
C6 -0.61 -0.13 1.04
C7 0.63 0.70 1.32
C8 1.01 1.56 0.12
C9 0.35 1.59 2.53
C10 1.79 -0.25 1.65
H11 0.00 -1.13 -4.01
H12 -1.73 -1.24 -4.64
H13 -2.53 -1.71 -2.39
H14 0.46 -1.49 -1.68
H15 -0.62 -2.64 -0.93
H16 -2.52 0.98 -0.08
H17 -0.90 -0.74 1.90
H18 0.21 2.26 -0.13
H19 1.91 2.14 0.35
H20 1.21 0.96 -0.76
H21 1.23 2.18 2.80
H22 0.07 0.99 3.39
H23 -0.46 2.29 2.31
H24 2.69 0.31 1.92
H25 2.02 -0.89 0.80
H26 1.53 -0.89 2.50

# O=[N+]([O-])CC(Cl)Cl

atom x y z
O1 1.58 -1.78 -0.43
N2 1.24 -0.71 0.05
O3 1.75 -0.16 1.01
C4 0.11 0.00 -0.62
C5 -0.85 0.56 0.42
Cl6 -1.60 -0.75 1.33
Cl7 -2.06 1.53 -0.43
H8 -0.38 -0.71 -1.28
H9 0.56 0.82 -1.18
H10 -0.34 1.20 1.13

# O=C(O)/C=C\C=N\Oc1ccccc1

atom x y z
O1 -0.30 4.27 0.78
C2 0.04 4.19 1.93
O3 0.13 5.27 2.73
C4 0.42 2.97 2.67
C5 0.43 1.73 2.14
C6 0.07 1.37 0.79
N7 0.14 0.12 0.51
O8 -0.23 -0.09 -0.81
C9 -0.17 -1.42 -1.19
C10 -0.55 -1.65 -2.51
C11 -0.53 -2.94 -3.01
C12 -0.15 -4.00 -2.19
C13 0.22 -3.75 -0.88
C14 0.21 -2.46 -0.36
H15 -0.12 6.03 2.19
H16 0.70 3.11 3.70
H17 0.72 0.91 2.78
H18 -0.24 2.11 0.06
H19 -0.84 -0.81 -3.13
H20 -0.82 -3.12 -4.03
H21 -0.14 -5.01 -2.58
H22 0.52 -4.57 -0.23
H23 0.50 -2.26 0.66